**Calculated reaction enthalpies from bond strengths (gas phase, 298.15 K, bond dissociation enthalpies in kJ/mol, ±2 kJ/mol)**

N#CC(Cc1ccc(Cl)cc1)C1CO1 + methane (C) → CC(C#N)Cc1ccc(Cl)cc1 + ethylene oxide (C1CO1): ΔH 27 kJ/mol
  broken: C-C in N#CC(Cc1ccc(Cl)cc1)C1CO1 371, C-H in methane (C) 438
  formed: C-C in CC(C#N)Cc1ccc(Cl)cc1 347, C-H in ethylene oxide (C1CO1) 435

CC(CCF)=NO + bromine (BrBr) → FCBr + CC(CBr)=NO: ΔH -9 kJ/mol
  broken: C-C in CC(CCF)=NO 329, Br-Br in bromine (BrBr) 192
  formed: C-Br in FCBr 292, C-Br in CC(CBr)=NO 238